Bonds broken and formed (computed, isolated molecules, 298.15 K, bond dissociation enthalpies in kJ/mol, from a machine-learned potential, ±2 kJ/mol)

CSc1cccc(F)c1 + chloromethane (CCl) -> CSc1cc(C)cc(F)c1 + hydrogen chloride (Cl)
Broken: C-H in CSc1cccc(F)c1 472, C-Cl in chloromethane (CCl) 350
Formed: C-C in CSc1cc(C)cc(F)c1 434, H-Cl in hydrogen chloride (Cl) 431
ΔH = 822 - 865 = -43 kJ/mol